Isomers, computed (isolated molecules, 298.15 K)

**C10H12N2O2S (±0.7 kcal/mol)**

isomer: enthalpy above the lowest of these (kcal/mol)
- C#CCNS(=O)(=O)c1cccc(CN)c1: 79.7
- O=C(Nc1cnsc1)[C@@]12CC[C@@H]1CCO2: 42.5
- N#CCS(=O)(=O)NCCc1ccccc1: 38.3
- CSc1cc(C2CC2)nc(OC(C)=O)n1: 32.5
- OCCc1cc2scnc2c(CCO)n1: 23.8
- NC(=O)CSC(=O)Cc1ccc(N)cc1: 4.3
- CSCC(=O)Nc1cccc(C(N)=O)c1: 0.8
- CSc1cccc(NC(=O)CC(N)=O)c1: 0.0

**C14H20O2 (±0.7 kcal/mol)**

- CO[C@@](O)(Cc1ccc(C)cc1)C1CCC1: 42.0
- OCC[C@H]1CC[C@@H](Oc2ccccc2)CC1: 27.8
- CCC[C@@H](C)OC(=O)Cc1ccc(C)cc1: 7.6
- Cc1ccc(C[C@@H](C(=O)O)C(C)(C)C)cc1: 0.0

**C11H16N2O3S (±0.7 kcal/mol)**

- CC(=O)c1cccc(S(=O)(=O)NCN(C)C)c1: 18.2
- CN(CS(C)(=O)=O)C(=O)Cc1ccc(N)cc1: 0.0

**C12H13N3O2S2 (±0.3 kcal/mol)**

- NN/C(=C\c1ccccc1)c1ccc(S(N)(=O)=O)s1: 0.1
- NN/C(=C/c1ccccc1)c1ccc(S(N)(=O)=O)s1: 0.0

**C11H13F3N2O (±0.7 kcal/mol)**

- CCO[C@@H]1Cc2ccnnc2[C@@H](C(F)(F)F)C1: 45.1
- FC(F)(F)Oc1cccc(CN2CCNC2)c1: 38.0
- C=C[C@@]1(OC(F)(F)F)C[C@@H](N)Cc2c[nH]cc21: 34.0
- CO/C(Cc1ccc(C(F)(F)F)cc1)=N/CN: 31.7
- CN(C)[C@@H](NC(=O)c1ccccc1)C(F)(F)F: 19.2
- NCCN(C=O)Cc1ccc(C(F)(F)F)cc1: 18.0
- CN(C)c1cccc(NC(=O)CC(F)(F)F)c1: 16.4
- CN(C)c1cccc(C(=O)NCC(F)(F)F)c1: 16.2
- N[C@@H](C(=O)NCCc1ccccc1)C(F)(F)F: 7.4
- Cc1ccc([C@@H](N)C(=O)NCC(F)(F)F)cc1: 4.3
- N[C@@H](Cc1ccccc1)C(=O)NCC(F)(F)F: 3.4
- O=C(NCCc1ccccc1)NCC(F)(F)F: 0.0

**C6H9ClOS (±0.19 kcal/mol)**

- C=CO[C@@H](/C=C/S)CCl: 0.6
- C=CO[C@@H](/C=C\S)CCl: 0.0

**C12H16N2O6S (±0.3 kcal/mol)**

- COC(=O)[C@@H]1N[C@H](S(=O)(=O)Nc2ccc(O)cc2)CCO1: 3.4
- COC(=O)[C@@H]1N[C@@H](S(=O)(=O)Nc2ccc(O)cc2)CCO1: 0.0

**C4H8O4S (±0.4 kcal/mol)**

- CS(=O)(=O)/C=C/COO: 96.4
- COCC(=O)S(C)(=O)=O: 42.1
- CS(=O)(=O)COCC=O: 39.7
- C=CCOS(=O)(=O)OC: 36.3
- C=CCCOS(=O)(=O)O: 25.4
- CS(=O)(=O)CC(=O)CO: 21.5
- COCOC(=O)[C@@H](O)S: 20.8
- O=C(O)COCOCS: 20.1
- CC(=O)CCS(=O)(=O)O: 3.5
- COC(=O)C(O)(O)CS: 3.3
- C[C@@H](C(=O)O)S(C)(=O)=O: 2.5
- CC(=O)OCC(O)(O)S: 0.0